Computed reaction enthalpies from bond strengths (isolated molecules, 298.15 K, bond dissociation enthalpies in kcal/mol, ±0.6 kcal/mol)

N#Cc1cc([N+](=O)[O-])[nH]n1 + F (hydrogen fluoride) -> N#Cc1cc(F)[nH]n1 + O=[NH+][O-]
Broken: C-N in N#Cc1cc([N+](=O)[O-])[nH]n1 74.0, F-H in F (hydrogen fluoride) 136.3
Formed: C-F in N#Cc1cc(F)[nH]n1 127.8, N-H in O=[NH+][O-] 70.4
ΔH = 210.3 - 198.2 = 12.1 kcal/mol

N#Cc1ccc(-c2cc([N+](=O)[O-])[nH]n2)cc1 + ClCl (chlorine) -> O=[N+]([O-])c1cc(Cl)n[nH]1 + N#Cc1ccc(Cl)cc1
Broken: C-C in N#Cc1ccc(-c2cc([N+](=O)[O-])[nH]n2)cc1 125.2, Cl-Cl in ClCl (chlorine) 57.8
Formed: C-Cl in O=[N+]([O-])c1cc(Cl)n[nH]1 99.3, C-Cl in N#Cc1ccc(Cl)cc1 96.6
ΔH = 183.0 - 195.9 = -12.9 kcal/mol

NC(=O)c1cc(Cc2ccccc2)n[nH]1 + F (hydrogen fluoride) -> NC(=O)c1cc(F)n[nH]1 + Cc1ccccc1 (toluene)
Broken: C-C in NC(=O)c1cc(Cc2ccccc2)n[nH]1 97.5, F-H in F (hydrogen fluoride) 136.3
Formed: C-F in NC(=O)c1cc(F)n[nH]1 129.5, C-H in Cc1ccccc1 (toluene) 89.5
ΔH = 233.8 - 219.0 = 14.8 kcal/mol

NC(=O)c1cc[nH]n1 + [H][H] (hydrogen) -> O=Cc1cc[nH]n1 + N (ammonia)
Broken: C-N in NC(=O)c1cc[nH]n1 102.2, H-H in [H][H] (hydrogen) 104.1
Formed: C-H in O=Cc1cc[nH]n1 92.2, N-H in N (ammonia) 107.2
ΔH = 206.3 - 199.4 = 6.9 kcal/mol